**Calculated bond dissociation enthalpy by substituent (isolated molecules, 298.15 K, ±3 kJ/mol)**

substituent	molecule	product	bond dissociation enthalpy (kJ/mol)
acetamido	CC(=O)Nc1ccccc1C(C)=O	CC(=O)Nc1ccc[c]c1C(C)=O + [H]	464.5
amino	CC(=O)c1ccccc1N	CC(=O)c1[c]cccc1N + [H]	464.5
cyclopropyl	CC(=O)c1ccccc1C1CC1	CC(=O)c1[c]cccc1C1CC1 + [H]	464.8
chloro	CC(=O)c1ccccc1Cl	CC(=O)c1[c]cccc1Cl + [H]	472.3
carboxy	CC(=O)c1ccccc1C(=O)O	CC(=O)c1[c]cccc1C(=O)O + [H]	473.3
dimethylamino	CC(=O)c1ccccc1N(C)C	CC(=O)c1[c]cccc1N(C)C + [H]	475.5
nitro	CC(=O)c1ccccc1[N+](=O)[O-]	CC(=O)c1[c]cccc1[N+](=O)[O-] + [H]	475.7
methoxy	COc1ccccc1C(C)=O	COc1ccc[c]c1C(C)=O + [H]	478.9

substituent	molecule	product	bond dissociation enthalpy (kJ/mol)
H	CC(C)CNS(=O)(=O)c1ccccc1	CC(C)CNS(=O)(=O)c1cc[c]cc1 + [H]	472.9
aminomethyl	CC(C)CNS(=O)(=O)c1cccc(CN)c1	CC(C)CNS(=O)(=O)c1cc[c]c(CN)c1 + [H]	472.9
acetamido	CC(=O)Nc1cccc(S(=O)(=O)NCC(C)C)c1	CC(=O)Nc1[c]ccc(S(=O)(=O)NCC(C)C)c1 + [H]	475.4
methoxycarbonyl	COC(=O)c1cccc(S(=O)(=O)NCC(C)C)c1	COC(=O)c1[c]ccc(S(=O)(=O)NCC(C)C)c1 + [H]	478.2
ethynyl	C#Cc1cccc(S(=O)(=O)NCC(C)C)c1	C#Cc1[c]ccc(S(=O)(=O)NCC(C)C)c1 + [H]	478.3
carboxy	CC(C)CNS(=O)(=O)c1cccc(C(=O)O)c1	CC(C)CNS(=O)(=O)c1cc[c]c(C(=O)O)c1 + [H]	479.4
acetoxy	CC(=O)Oc1cccc(S(=O)(=O)NCC(C)C)c1	CC(=O)Oc1[c]ccc(S(=O)(=O)NCC(C)C)c1 + [H]	481.6
nitro	CC(C)CNS(=O)(=O)c1cccc([N+](=O)[O-])c1	CC(C)CNS(=O)(=O)c1cc[c]c([N+](=O)[O-])c1 + [H]	485.2